# Calculated isomers (gas phase, 298.15 K)

## C9H9NOS (±0.02 eV)

isomer: ΔH relative to the lowest isomer listed (eV)
CC#Cc1ncccc1[S@](C)=O: 0.000
C#CCc1ncccc1[S@](C)=O: 0.223

## C10H13NO4 (±0.011 eV)

Nc1ccc([C@H](O)[C@H](O)CC(=O)O)cc1: 0.000
Nc1ccc([C@H](O)[C@@H](O)CC(=O)O)cc1: 0.008

## C17H25FN4O2 (±0.015 eV)

CC(=O)[C@]1(NC[C@@]2(C)[C@H](C)C[C@@H]2OCF)CCCc2nnncc21: 0.000
CC(=O)[C@]1(NC[C@]2(C)[C@H](C)C[C@@H]2OCF)CCCc2nnncc21: 0.050
CC(=O)[C@]1(NC[C@@]2(C)[C@@H](C)C[C@H]2OCF)CCCc2nnncc21: 0.062
CC(=O)[C@]1(NC[C@@]2(C)[C@H](OCF)C[C@H]2C)CCCc2nnncc21: 0.109

## C9H15NO (±0.009 eV)

C=CC/N=C(\CC1CC1)OC: 0.000
C=CC/N=C(/CC1CC1)OC: 0.204

## C7H7NS2 (±0.009 eV)

S/N=C/C=C/c1cccs1: 0.000
S/N=C\C=C\c1cccs1: 0.036
S/N=C/C=C\c1cccs1: 0.145
S/N=C\C=C/c1cccs1: 0.178

## C12H15N (±0.01 eV)

NC/C=C/C=C/Cc1ccccc1: 0.000
NC/C=C/C=C\Cc1ccccc1: 0.052
NC/C=C\C=C\Cc1ccccc1: 0.054
NC/C=C\C=C/Cc1ccccc1: 0.127

## C8H7NO2 (±0.009 eV)

C#CC[C@H]1COC(=O)[C@@H]1C#N: 0.000
C#CC[C@H]1COC(=O)[C@H]1C#N: 0.033

## C4H6N2O2 (±0.008 eV)

N#C/C(CCO)=N\O: 0.000
N#C/C(CCO)=N/O: 0.001